Reaction enthalpies from bond strengths (calculated, gas phase, 298.15 K, bond dissociation enthalpies in kJ/mol, ±2 kJ/mol):

NCC(=O)C=CCC(F)(F)F + [H][H] (hydrogen) -> CC(F)(F)F + C=CC(=O)CN
Broken: C-C in NCC(=O)C=CCC(F)(F)F 429.4, H-H in [H][H] (hydrogen) 435.4
Formed: C-H in CC(F)(F)F 444.0, C-H in C=CC(=O)CN 461.0
ΔH = 864.8 - 905.0 = -40.2 kJ/mol

CCc1ccc2cc([N+](=O)[O-])oc2c1 + C (methane) -> CC (ethane) + Cc1ccc2cc([N+](=O)[O-])oc2c1
Broken: C-C in CCc1ccc2cc([N+](=O)[O-])oc2c1 320.7, C-H in C (methane) 438.0
Formed: C-C in CC (ethane) 376.5, C-H in Cc1ccc2cc([N+](=O)[O-])oc2c1 371.2
ΔH = 758.7 - 747.7 = 11.0 kJ/mol

N#Cc1cccc(F)n1 + CCl (chloromethane) -> CC#N (acetonitrile) + Fc1cccc(Cl)n1
Broken: C-C in N#Cc1cccc(F)n1 527.8, C-Cl in CCl (chloromethane) 349.7
Formed: C-C in CC#N (acetonitrile) 511.7, C-Cl in Fc1cccc(Cl)n1 390.3
ΔH = 877.5 - 902.0 = -24.5 kJ/mol